# Enthalpies of isomers of C15H27N3O6, computed (isolated molecules, 298.15 K, machine-learned potential, ±4 kJ/mol)

{"isomer": "COC1(CN(C(=O)O)[C@@H]2CCCCN[C@H]([N+](=O)[O-])C2)CCOCC1", "relative_enthalpy_kj_per_mol": 0}
{"isomer": "CO[C@@H]1[C@H]2[C@@](CO)(C(C)=O)CC[C@]2(N)[C@](C)([N+](=O)[O-])C[C@@]1(C)NO", "relative_enthalpy_kj_per_mol": 127}